Bonds broken and formed, computed (gas phase, 298.15 K, bond dissociation enthalpies in kcal/mol, ±0.5 kcal/mol)

CC(=O)OCC#CCBr + Br (hydrogen bromide) → CC(=O)OBr + CC#CCBr
Broken: O-C in CC(=O)OCC#CCBr 73.7, Br-H in Br (hydrogen bromide) 87.2
Formed: O-Br in CC(=O)OBr 42.5, C-H in CC#CCBr 90.8
ΔH = 160.9 - 133.3 = 27.6 kcal/mol

CCCOC(=O)CC#N + BrBr (bromine) → N#CCC(=O)OCCCBr + Br (hydrogen bromide)
Broken: C-H in CCCOC(=O)CC#N 102.0, Br-Br in BrBr (bromine) 46.0
Formed: C-Br in N#CCC(=O)OCCCBr 71.8, H-Br in Br (hydrogen bromide) 87.2
ΔH = 148.0 - 159.0 = -11.0 kcal/mol

C#CCC1OC1CC + OO (hydrogen peroxide) → C#CCC1OC1O + CCO (ethanol)
Broken: C-C in C#CCC1OC1CC 96.3, O-O in OO (hydrogen peroxide) 50.1
Formed: C-O in C#CCC1OC1O 105.6, C-O in CCO (ethanol) 93.9
ΔH = 146.4 - 199.5 = -53.1 kcal/mol